Conformers of FC(F)[N@@]1C[C@@H]1Br, calculated (gas phase, atoms numbered as in the SMILES, hydrogens last, from a machine-learned potential, ±0.4 kJ/mol)

| conformer | shape | ΔE (kJ/mol) |
| --- | --- | --- |
| 1 | F1-C2-N4-C5 -152° | 0.00 |
| 2 | F1-C2-N4-C5 89° | 7.10 |